Computed bond strengths of CC1CC(C)C(=O)O1 (gas phase, 298.15 K, ±0.5 kcal/mol):

| bond | radicals formed | bond dissociation enthalpy (kcal/mol) |
| --- | --- | --- |
| C-C | CC1C[CH]C(=O)O1 + methyl radical, [CH3] | 85.6 |
| C-C | methyl radical, [CH3] + CC1C[CH]OC1=O | 90.2 |
| C-H | C[C]1CC(C)OC1=O + hydrogen atom, [H] | 91.1 |
| C-H | C[C]1CC(C)C(=O)O1 + hydrogen atom, [H] | 95.9 |
| C-H | CC1[CH]C(C)C(=O)O1 + hydrogen atom, [H] | 99.9 |
| C-H | [CH2]C1CC(C)OC1=O + hydrogen atom, [H] | 102.3 |
| C-H | [CH2]C1CC(C)C(=O)O1 + hydrogen atom, [H] | 103.0 |